Calculated electron affinities of radicals (isolated molecules, 298.15 K, from a machine-learned potential, ±0.02 eV)

| radical | anion | electron affinity (eV) |
| --- | --- | --- |
| COC(=O)[CH]C1CCCCCC1 | COC(=O)[CH-]C1CCCCCC1 | 1.636 |
| CS(=O)C(=O)CC(=O)[CH]N | CS(=O)C(=O)CC(=O)[CH-]N | 1.681 |
| [O]CC1CCCC(C(F)(F)F)C1 | [O-]CC1CCCC(C(F)(F)F)C1 | 2.146 |
| [CH2]C(=O)OCCc1ccc([N+](=O)[O-])cc1 | [CH2-]C(=O)OCCc1ccc([N+](=O)[O-])cc1 | 2.262 |
| [CH2]S(=O)C(=O)CC(=O)CN | [CH2-]S(=O)C(=O)CC(=O)CN | 2.425 |
| O=C(Br)[CH]c1ccco1 | O=C(Br)[CH-]c1ccco1 | 2.609 |
| [C]#CCCC(C)Cl | [C-]#CCCC(C)Cl | 3.132 |
| CS(=O)C(=O)[CH]C(=O)CN | CS(=O)C(=O)[CH-]C(=O)CN | 3.669 |